# Binding of pairs of molecules, calculated (isolated molecules, best geometry found, against the relaxed molecules far apart, machine-learned potential, ±0.004 eV)

| pair | interaction energy (eV) |
| --- | --- |
| C=C(C)C(=C)C with c1ccoc1 | -0.125 |
| CN with C1=CCC=C1 | -0.155 |
| C1=CCC=C1 with C#N | -0.181 |
| Cc1cnc[nH]1 with c1ccsc1 | -0.228 |